Bond strengths, calculated (isolated molecules, 298.15 K, ±0.5 kcal/mol):

C=C=CCN:

{"bond": "C-C", "radicals_formed": "[CH]=C=C + [CH2]N", "bond_dissociation_enthalpy_kcal_per_mol": 72.7}
{"bond": "C-N", "radicals_formed": "[CH2]C=C=C + amino radical, [NH2]", "bond_dissociation_enthalpy_kcal_per_mol": 73.3}
{"bond": "C-H", "radicals_formed": "[CH]=C=CCN + hydrogen atom, [H]", "bond_dissociation_enthalpy_kcal_per_mol": 90.1}
{"bond": "C-H", "radicals_formed": "C=C=[C]CN + hydrogen atom, [H]", "bond_dissociation_enthalpy_kcal_per_mol": 89.2}
{"bond": "C-H", "radicals_formed": "C=C=C[CH]N + hydrogen atom, [H]", "bond_dissociation_enthalpy_kcal_per_mol": 79.2}
{"bond": "N-H", "radicals_formed": "C=C=CC[NH] + hydrogen atom, [H]", "bond_dissociation_enthalpy_kcal_per_mol": 101.0}

Fc1cc(Cl)no1:

{"bond": "C-F", "radicals_formed": "fluorine atom, [F] + Clc1c[c]on1", "bond_dissociation_enthalpy_kcal_per_mol": 129.1}
{"bond": "C-Cl", "radicals_formed": "Fc1c[c]no1 + chlorine atom, [Cl]", "bond_dissociation_enthalpy_kcal_per_mol": 97.4}
{"bond": "C-H", "radicals_formed": "Fc1[c]c(Cl)no1 + hydrogen atom, [H]", "bond_dissociation_enthalpy_kcal_per_mol": 124.3}

C#CCNC(=O)NCC:

{"bond": "C-C", "radicals_formed": "[C]#C + [CH2]NC(=O)NCC", "bond_dissociation_enthalpy_kcal_per_mol": 116.2}
{"bond": "C-N", "radicals_formed": "C#C[CH2] + CCNC([NH])=O", "bond_dissociation_enthalpy_kcal_per_mol": 76.7}
{"bond": "C-N", "radicals_formed": "C#CC[NH] + CCN[C]=O", "bond_dissociation_enthalpy_kcal_per_mol": 93.6}
{"bond": "C-N", "radicals_formed": "C#CCN[C]=O + CC[NH]", "bond_dissociation_enthalpy_kcal_per_mol": 94.1}
{"bond": "C-N", "radicals_formed": "C#CCNC([NH])=O + ethyl radical, [CH2]C", "bond_dissociation_enthalpy_kcal_per_mol": 90.6}
{"bond": "C-C", "radicals_formed": "C#CCNC(=O)N[CH2] + methyl radical, [CH3]", "bond_dissociation_enthalpy_kcal_per_mol": 83.7}
{"bond": "C-H", "radicals_formed": "[C]#CCNC(=O)NCC + hydrogen atom, [H]", "bond_dissociation_enthalpy_kcal_per_mol": 133.0}
{"bond": "C-H", "radicals_formed": "C#C[CH]NC(=O)NCC + hydrogen atom, [H]", "bond_dissociation_enthalpy_kcal_per_mol": 82.4}
{"bond": "N-H", "radicals_formed": "C#CC[N]C(=O)NCC + hydrogen atom, [H]", "bond_dissociation_enthalpy_kcal_per_mol": 101.7}
{"bond": "N-H", "radicals_formed": "C#CCNC(=O)[N]CC + hydrogen atom, [H]", "bond_dissociation_enthalpy_kcal_per_mol": 102.0}
{"bond": "C-H", "radicals_formed": "C#CCNC(=O)N[CH]C + hydrogen atom, [H]", "bond_dissociation_enthalpy_kcal_per_mol": 92.8}
{"bond": "C-H", "radicals_formed": "C#CCNC(=O)NC[CH2] + hydrogen atom, [H]", "bond_dissociation_enthalpy_kcal_per_mol": 102.2}

CCCC(=O)OCC#N:

{"bond": "C-C", "radicals_formed": "methyl radical, [CH3] + [CH2]CC(=O)OCC#N", "bond_dissociation_enthalpy_kcal_per_mol": 90.1}
{"bond": "C-C", "radicals_formed": "ethyl radical, [CH2]C + [CH2]C(=O)OCC#N", "bond_dissociation_enthalpy_kcal_per_mol": 85.9}
{"bond": "C-C", "radicals_formed": "[CH2]CC + N#CCO[C]=O", "bond_dissociation_enthalpy_kcal_per_mol": 96.2}
{"bond": "C-O", "radicals_formed": "CCC[C]=O + N#CC[O]", "bond_dissociation_enthalpy_kcal_per_mol": 100.5}
{"bond": "C-O", "radicals_formed": "CCCC([O])=O + [CH2]C#N", "bond_dissociation_enthalpy_kcal_per_mol": 76.6}
{"bond": "C-C", "radicals_formed": "[CH2]OC(=O)CCC + [C]#N", "bond_dissociation_enthalpy_kcal_per_mol": 114.4}
{"bond": "C-H", "radicals_formed": "[CH2]CCC(=O)OCC#N + hydrogen atom, [H]", "bond_dissociation_enthalpy_kcal_per_mol": 101.9}
{"bond": "C-H", "radicals_formed": "C[CH]CC(=O)OCC#N + hydrogen atom, [H]", "bond_dissociation_enthalpy_kcal_per_mol": 99.5}
{"bond": "C-H", "radicals_formed": "CC[CH]C(=O)OCC#N + hydrogen atom, [H]", "bond_dissociation_enthalpy_kcal_per_mol": 94.0}
{"bond": "C-H", "radicals_formed": "CCCC(=O)O[CH]C#N + hydrogen atom, [H]", "bond_dissociation_enthalpy_kcal_per_mol": 90.3}

CCc1coc(C=O)n1:

{"bond": "C-C", "radicals_formed": "methyl radical, [CH3] + [CH2]c1coc(C=O)n1", "bond_dissociation_enthalpy_kcal_per_mol": 80.0}
{"bond": "C-C", "radicals_formed": "ethyl radical, [CH2]C + O=Cc1n[c]co1", "bond_dissociation_enthalpy_kcal_per_mol": 111.1}
{"bond": "C-C", "radicals_formed": "CCc1co[c]n1 + formyl radical, [CH]=O", "bond_dissociation_enthalpy_kcal_per_mol": 102.3}
{"bond": "C-H", "radicals_formed": "[CH2]Cc1coc(C=O)n1 + hydrogen atom, [H]", "bond_dissociation_enthalpy_kcal_per_mol": 102.2}
{"bond": "C-H", "radicals_formed": "C[CH]c1coc(C=O)n1 + hydrogen atom, [H]", "bond_dissociation_enthalpy_kcal_per_mol": 89.1}
{"bond": "C-H", "radicals_formed": "CCc1[c]oc(C=O)n1 + hydrogen atom, [H]", "bond_dissociation_enthalpy_kcal_per_mol": 121.1}
{"bond": "C-H", "radicals_formed": "CCc1coc([C]=O)n1 + hydrogen atom, [H]", "bond_dissociation_enthalpy_kcal_per_mol": 93.1}

N#CCC=NCF:

{"bond": "C-C", "radicals_formed": "[C]#N + [CH2]C=NCF", "bond_dissociation_enthalpy_kcal_per_mol": 107.5}
{"bond": "C-C", "radicals_formed": "[CH2]C#N + [CH]=NCF", "bond_dissociation_enthalpy_kcal_per_mol": 84.2}
{"bond": "C-N", "radicals_formed": "[N]=CCC#N + [CH2]F", "bond_dissociation_enthalpy_kcal_per_mol": 82.6}
{"bond": "C-F", "radicals_formed": "[CH2]N=CCC#N + fluorine atom, [F]", "bond_dissociation_enthalpy_kcal_per_mol": 104.4}
{"bond": "C-H", "radicals_formed": "N#C[CH]C=NCF + hydrogen atom, [H]", "bond_dissociation_enthalpy_kcal_per_mol": 84.8}
{"bond": "C-H", "radicals_formed": "N#CC[C]=NCF + hydrogen atom, [H]", "bond_dissociation_enthalpy_kcal_per_mol": 101.7}
{"bond": "C-H", "radicals_formed": "N#CCC=N[CH]F + hydrogen atom, [H]", "bond_dissociation_enthalpy_kcal_per_mol": 85.5}